Reaction enthalpies from bond strengths, computed (gas phase, 298.15 K, bond dissociation enthalpies in kJ/mol, machine-learned potential, ±2 kJ/mol)

CCCc1cccs1 + Cl -> ClCCc1cccs1 + C; broken C-C in CCCc1cccs1 377.1, Cl-H in Cl 431.1; formed C-Cl in ClCCc1cccs1 355.8, C-H in C 438.0; ΔH 808.2 - 793.8 = 14.4 kJ/mol